# Acidities, calculated (gas phase, 298.15 K, machine-learned potential, ±0.5 kcal/mol)

## O=S(=O)(O)OCC=CCO

ion formed            atom  deprotonation enthalpy (kcal/mol)
O=S(=O)([O-])OCC=CCO  O     311.3

## O=[N+]([O-])CC=CCC1CC1

ion formed                  atom  deprotonation enthalpy (kcal/mol)
O=[N+]([O-])[CH-]C=CCC1CC1  C     343.4

## O=[N+]([O-])CC=CCCO

ion formed               atom  deprotonation enthalpy (kcal/mol)
O=[N+]([O-])[CH-]C=CCCO  C     340.2
O=[N+]([O-])CC=CCC[O-]   O     362.9